# Bond dissociation enthalpies, computed (gas phase, 298.15 K, some bonds left out, from a machine-learned potential, ±2 kJ/mol)

## CC(=O)c1cc(-c2ccccc2)c(O)o1

{"bond": "O-H", "radicals_formed": "CC(=O)c1cc(-c2ccccc2)c([O])o1 + [H] (hydrogen atom)", "bond_dissociation_enthalpy_kj_per_mol": 265.0}
{"bond": "C-C", "radicals_formed": "[CH3] (methyl radical) + O=[C]c1cc(-c2ccccc2)c(O)o1", "bond_dissociation_enthalpy_kj_per_mol": 357.7}
{"bond": "C-H", "radicals_formed": "[CH2]C(=O)c1cc(-c2ccccc2)c(O)o1 + [H] (hydrogen atom)", "bond_dissociation_enthalpy_kj_per_mol": 402.2}
{"bond": "C-C", "radicals_formed": "C[C]=O (acetyl radical) + Oc1o[c]cc1-c1ccccc1", "bond_dissociation_enthalpy_kj_per_mol": 454.0}
{"bond": "C-H", "radicals_formed": "CC(=O)c1cc(-c2[c]cccc2)c(O)o1 + [H] (hydrogen atom)", "bond_dissociation_enthalpy_kj_per_mol": 470.2}
{"bond": "C-H", "radicals_formed": "CC(=O)c1cc(-c2c[c]ccc2)c(O)o1 + [H] (hydrogen atom)", "bond_dissociation_enthalpy_kj_per_mol": 471.6}
{"bond": "C-H", "radicals_formed": "CC(=O)c1cc(-c2cc[c]cc2)c(O)o1 + [H] (hydrogen atom)", "bond_dissociation_enthalpy_kj_per_mol": 473.0}
{"bond": "C-O", "radicals_formed": "CC(=O)c1cc(-c2ccccc2)[c]o1 + [OH] (hydroxyl radical)", "bond_dissociation_enthalpy_kj_per_mol": 496.6}
{"bond": "C-H", "radicals_formed": "CC(=O)c1[c]c(-c2ccccc2)c(O)o1 + [H] (hydrogen atom)", "bond_dissociation_enthalpy_kj_per_mol": 498.3}
{"bond": "C-C", "radicals_formed": "CC(=O)c1c[c]c(O)o1 + [c]1ccccc1 (phenyl radical)", "bond_dissociation_enthalpy_kj_per_mol": 531.1}

## CC(=O)NC1CCNCC1

{"bond": "C-C", "radicals_formed": "[CH3] (methyl radical) + O=[C]NC1CCNCC1", "bond_dissociation_enthalpy_kj_per_mol": 368.4}
{"bond": "C-H", "radicals_formed": "CC(=O)NC1C[CH]NCC1 + [H] (hydrogen atom)", "bond_dissociation_enthalpy_kj_per_mol": 386.3}
{"bond": "C-H", "radicals_formed": "CC(=O)N[C]1CCNCC1 + [H] (hydrogen atom)", "bond_dissociation_enthalpy_kj_per_mol": 398.7}
{"bond": "N-H", "radicals_formed": "CC(=O)NC1CC[N]CC1 + [H] (hydrogen atom)", "bond_dissociation_enthalpy_kj_per_mol": 400.8}
{"bond": "C-N", "radicals_formed": "CC([NH])=O + [CH]1CCNCC1", "bond_dissociation_enthalpy_kj_per_mol": 404.7}
{"bond": "C-N", "radicals_formed": "C[C]=O (acetyl radical) + [NH]C1CCNCC1", "bond_dissociation_enthalpy_kj_per_mol": 406.8}
{"bond": "C-H", "radicals_formed": "[CH2]C(=O)NC1CCNCC1 + [H] (hydrogen atom)", "bond_dissociation_enthalpy_kj_per_mol": 411.8}
{"bond": "C-H", "radicals_formed": "CC(=O)NC1[CH]CNCC1 + [H] (hydrogen atom)", "bond_dissociation_enthalpy_kj_per_mol": 422.3}
{"bond": "N-H", "radicals_formed": "CC(=O)[N]C1CCNCC1 + [H] (hydrogen atom)", "bond_dissociation_enthalpy_kj_per_mol": 450.0}

## O=C(F)CB(O)O

{"bond": "C-H", "radicals_formed": "O=C(F)[CH]B(O)O + [H] (hydrogen atom)", "bond_dissociation_enthalpy_kj_per_mol": 393.9}
{"bond": "C-C", "radicals_formed": "O=[C]F + [CH2]B(O)O", "bond_dissociation_enthalpy_kj_per_mol": 403.3}
{"bond": "C-B", "radicals_formed": "[CH2]C(=O)F + O[B]O", "bond_dissociation_enthalpy_kj_per_mol": 435.3}
{"bond": "O-H", "radicals_formed": "[O]B(O)CC(=O)F + [H] (hydrogen atom)", "bond_dissociation_enthalpy_kj_per_mol": 493.0}
{"bond": "C-F", "radicals_formed": "O=[C]CB(O)O + [F] (fluorine atom)", "bond_dissociation_enthalpy_kj_per_mol": 511.3}
{"bond": "B-O", "radicals_formed": "O=C(F)C[B]O + [OH] (hydroxyl radical)", "bond_dissociation_enthalpy_kj_per_mol": 634.0}

## C=CC(=C)CN

{"bond": "C-N", "radicals_formed": "[CH2]C(=C)C=C + [NH2] (amino radical)", "bond_dissociation_enthalpy_kj_per_mol": 308.9}
{"bond": "C-H", "radicals_formed": "C=CC(=C)[CH]N + [H] (hydrogen atom)", "bond_dissociation_enthalpy_kj_per_mol": 333.8}
{"bond": "C-C", "radicals_formed": "C=[C]C=C + [CH2]N", "bond_dissociation_enthalpy_kj_per_mol": 351.6}
{"bond": "N-H", "radicals_formed": "C=CC(=C)C[NH] + [H] (hydrogen atom)", "bond_dissociation_enthalpy_kj_per_mol": 418.4}
{"bond": "C-H", "radicals_formed": "C=[C]C(=C)CN + [H] (hydrogen atom)", "bond_dissociation_enthalpy_kj_per_mol": 426.4}
{"bond": "C-H", "radicals_formed": "[CH]=CC(=C)CN + [H] (hydrogen atom)", "bond_dissociation_enthalpy_kj_per_mol": 463.3}
{"bond": "C-H", "radicals_formed": "[CH]=C(C=C)CN + [H] (hydrogen atom)", "bond_dissociation_enthalpy_kj_per_mol": 469.5}
{"bond": "C-C", "radicals_formed": "[CH]=C (vinyl radical) + C=[C]CN", "bond_dissociation_enthalpy_kj_per_mol": 470.7}

## ON=Cc1cnncc1C(F)(F)F

{"bond": "N-O", "radicals_formed": "[OH] (hydroxyl radical) + [N]=Cc1cnncc1C(F)(F)F", "bond_dissociation_enthalpy_kj_per_mol": 270.9}
{"bond": "O-H", "radicals_formed": "[O]N=Cc1cnncc1C(F)(F)F + [H] (hydrogen atom)", "bond_dissociation_enthalpy_kj_per_mol": 351.7}
{"bond": "C-C", "radicals_formed": "ON=Cc1[c]cnnc1 + F[C](F)F", "bond_dissociation_enthalpy_kj_per_mol": 440.2}
{"bond": "C-H", "radicals_formed": "ON=Cc1cnn[c]c1C(F)(F)F + [H] (hydrogen atom)", "bond_dissociation_enthalpy_kj_per_mol": 459.8}
{"bond": "C-H", "radicals_formed": "ON=Cc1[c]nncc1C(F)(F)F + [H] (hydrogen atom)", "bond_dissociation_enthalpy_kj_per_mol": 460.1}
{"bond": "C-C", "radicals_formed": "[CH]=NO + FC(F)(F)c1[c]cnnc1", "bond_dissociation_enthalpy_kj_per_mol": 460.6}
{"bond": "C-F", "radicals_formed": "ON=Cc1cnncc1[C](F)F + [F] (fluorine atom)", "bond_dissociation_enthalpy_kj_per_mol": 488.4}

## C=Cc1cncc(OC(C)=O)c1

{"bond": "C-O", "radicals_formed": "C=Cc1cncc([O])c1 + C[C]=O (acetyl radical)", "bond_dissociation_enthalpy_kj_per_mol": 321.2}
{"bond": "C-C", "radicals_formed": "C=Cc1cncc(O[C]=O)c1 + [CH3] (methyl radical)", "bond_dissociation_enthalpy_kj_per_mol": 392.1}
{"bond": "C-H", "radicals_formed": "[CH2]C(=O)Oc1cncc(C=C)c1 + [H] (hydrogen atom)", "bond_dissociation_enthalpy_kj_per_mol": 412.4}
{"bond": "C-O", "radicals_formed": "C=Cc1c[c]cnc1 + CC([O])=O", "bond_dissociation_enthalpy_kj_per_mol": 415.3}
{"bond": "C-H", "radicals_formed": "C=[C]c1cncc(OC(C)=O)c1 + [H] (hydrogen atom)", "bond_dissociation_enthalpy_kj_per_mol": 433.3}
{"bond": "C-H", "radicals_formed": "C=Cc1[c]ncc(OC(C)=O)c1 + [H] (hydrogen atom)", "bond_dissociation_enthalpy_kj_per_mol": 450.5}
{"bond": "C-H", "radicals_formed": "C=Cc1cn[c]c(OC(C)=O)c1 + [H] (hydrogen atom)", "bond_dissociation_enthalpy_kj_per_mol": 452.4}
{"bond": "C-H", "radicals_formed": "[CH]=Cc1cncc(OC(C)=O)c1 + [H] (hydrogen atom)", "bond_dissociation_enthalpy_kj_per_mol": 464.7}
{"bond": "C-H", "radicals_formed": "C=Cc1[c]c(OC(C)=O)cnc1 + [H] (hydrogen atom)", "bond_dissociation_enthalpy_kj_per_mol": 476.1}
{"bond": "C-C", "radicals_formed": "[CH]=C (vinyl radical) + CC(=O)Oc1c[c]cnc1", "bond_dissociation_enthalpy_kj_per_mol": 487.2}

## CC(C[N+](=O)[O-])[N+](=O)[O-]

{"bond": "C-N", "radicals_formed": "C[CH]C[N+](=O)[O-] + O=[N+][O-]", "bond_dissociation_enthalpy_kj_per_mol": 242.1}
{"bond": "C-N", "radicals_formed": "[CH2]C(C)[N+](=O)[O-] + O=[N+][O-]", "bond_dissociation_enthalpy_kj_per_mol": 245.9}
{"bond": "C-C", "radicals_formed": "C[CH][N+](=O)[O-] + [CH2][N+](=O)[O-]", "bond_dissociation_enthalpy_kj_per_mol": 348.9}
{"bond": "C-C", "radicals_formed": "[CH3] (methyl radical) + O=[N+]([O-])[CH]C[N+](=O)[O-]", "bond_dissociation_enthalpy_kj_per_mol": 376.4}
{"bond": "C-H", "radicals_formed": "C[C](C[N+](=O)[O-])[N+](=O)[O-] + [H] (hydrogen atom)", "bond_dissociation_enthalpy_kj_per_mol": 393.3}
{"bond": "C-H", "radicals_formed": "CC([CH][N+](=O)[O-])[N+](=O)[O-] + [H] (hydrogen atom)", "bond_dissociation_enthalpy_kj_per_mol": 412.3}
{"bond": "C-H", "radicals_formed": "[CH2]C(C[N+](=O)[O-])[N+](=O)[O-] + [H] (hydrogen atom)", "bond_dissociation_enthalpy_kj_per_mol": 432.6}

## CSC1CCSCS1

{"bond": "C-S", "radicals_formed": "C[S] + [CH]1CCSCS1", "bond_dissociation_enthalpy_kj_per_mol": 277.6}
{"bond": "C-S", "radicals_formed": "[CH3] (methyl radical) + [S]C1CCSCS1", "bond_dissociation_enthalpy_kj_per_mol": 300.7}
{"bond": "C-H", "radicals_formed": "CS[C]1CCSCS1 + [H] (hydrogen atom)", "bond_dissociation_enthalpy_kj_per_mol": 369.0}
{"bond": "C-H", "radicals_formed": "CSC1CCS[CH]S1 + [H] (hydrogen atom)", "bond_dissociation_enthalpy_kj_per_mol": 370.8}
{"bond": "C-H", "radicals_formed": "CSC1C[CH]SCS1 + [H] (hydrogen atom)", "bond_dissociation_enthalpy_kj_per_mol": 386.7}
{"bond": "C-H", "radicals_formed": "[CH2]SC1CCSCS1 + [H] (hydrogen atom)", "bond_dissociation_enthalpy_kj_per_mol": 395.6}
{"bond": "C-H", "radicals_formed": "CSC1[CH]CSCS1 + [H] (hydrogen atom)", "bond_dissociation_enthalpy_kj_per_mol": 409.2}